Computed reaction thermochemistry (isolated molecules, 298.15 K, ±2 kJ/mol)

reaction: type; ΔH (kJ/mol); ΔG (kJ/mol)
- C#CCC=NCCl + hydrogen, [H][H] -> C#CCCNCCl: hydrogenation of the C=N bond; -118.0; -79.9
- C#CCC=NCCl + methane, C -> propyne, C#CC + CC=NCCl: exchange of groups with methane; -0.1; -5.5
- C#CCC=NCOC + hydrogen, [H][H] -> C=CCC=NCOC: hydrogenation of the C#C bond to C=C; -170.2; -133.5
- C#CCC=NCOC + hydrogen, [H][H] -> C#CCCNCOC: hydrogenation of the C=N bond; -97.7; -61.7
- C#CCC=NCSC + hydrogen, [H][H] -> C#CCCNCSC: hydrogenation of the C=N bond; -94.5; -57.5
- C#CCC=NCSC + methane, C -> propyne, C#CC + CC=NCSC: exchange of groups with methane; 1.3; -4.4
- C#CCC=NC[N+](=O)[O-] + methane, C -> ethylacetylene, C#CCC + C=NC[N+](=O)[O-]: exchange of groups with methane; 30.9; 22.3
- C#CCC=NC[N+](=O)[O-] + hydrogen, [H][H] -> C#CCCNC[N+](=O)[O-]: hydrogenation of the C=N bond; -119.0; -80.3